Calculated tautomeric equilibria (gas phase, 298.15 K, from a machine-learned potential, ±0.8 kcal/mol)

tautomer A	tautomer B	ΔH (A to B) (kcal/mol)	ΔG (A to B) (kcal/mol)
OC(=CCc1ccccc1)Nc1cccc(Cl)c1	O=C(CCc1ccccc1)Nc1cccc(Cl)c1	-24.5	-24.6
OC(CCc1ccccc1)=Nc1cccc(Cl)c1	O=C(CCc1ccccc1)Nc1cccc(Cl)c1	-9.4	-9.5
O=C(CCc1ccccc1)N=C1C=CC=C(S)C1	O=C(CCc1ccccc1)Nc1cccc(S)c1	-27.5	-27.7
OC(=CCc1ccccc1)Nc1cccc(S)c1	O=C(CCc1ccccc1)Nc1cccc(S)c1	-24.1	-24.3
O=C(CCc1ccccc1)N=C1C=CCC(S)=C1	O=C(CCc1ccccc1)Nc1cccc(S)c1	-25.7	-25.8
OC(=CCc1ccccc1)N=C1C=CCC(S)=C1	O=C(CCc1ccccc1)Nc1cccc(S)c1	-42.2	-42.6
OC(CCl)=Nc1cccc(-c2ccccc2)c1	O=C(CCl)Nc1cccc(-c2ccccc2)c1	-12.7	-13.2
OC(=CCl)Nc1cccc(-c2ccccc2)c1	O=C(CCl)Nc1cccc(-c2ccccc2)c1	-23.1	-23.2
OC(=CCl)Nc1cccc(Br)c1	O=C(CCl)Nc1cccc(Br)c1	-22.8	-23.1
OC(CCl)=Nc1cccc(Br)c1	O=C(CCl)Nc1cccc(Br)c1	-12.9	-13.4
OCc1cccc(NC(O)=CCl)c1	O=C(CCl)Nc1cccc(CO)c1	-23.6	-23.6
OCc1cccc(N=C(O)CCl)c1	O=C(CCl)Nc1cccc(CO)c1	-13.6	-13.9
OC(CCl)=Nc1cccc(Cc2ccccc2)c1	O=C(CCl)Nc1cccc(Cc2ccccc2)c1	-12.2	-12.8
OC(=CCl)Nc1cccc(Cc2ccccc2)c1	O=C(CCl)Nc1cccc(Cc2ccccc2)c1	-22.1	-22.4